Computed conformers (isolated molecules, atoms numbered as in the SMILES, hydrogens last, ±0.4 kJ/mol)

CCC(=O)OO[N+](=O)[O-]:

conformer,shape,energy above the lowest (kJ/mol)
1,C1-C2-C3-O4 -3°; C2-C3-O5-O6 -178°; C3-O5-O6-N7 -82°; O5-O6-N7-O8 1°,0.0
2,C1-C2-C3-O4 71°; C2-C3-O5-O6 179°; C3-O5-O6-N7 -81°; O5-O6-N7-O8 1°,2.0
3,C1-C2-C3-O4 2°; C2-C3-O5-O6 0°; C3-O5-O6-N7 -94°; O5-O6-N7-O8 -172°,14.1
4,C1-C2-C3-O4 -100°; C2-C3-O5-O6 4°; C3-O5-O6-N7 92°; O5-O6-N7-O8 172°,19.1

NC[C@H]1C[C@H](OC(F)(F)F)CCN1:

conformer,shape,energy above the lowest (kJ/mol)
1,H14-N1-C2-C3 -172°; N1-C2-C3-C4 60°; C4-C5-O6-C7 106°; C5-O6-C7-F8 -57°; C2 on C3 equatorial; O6 on C5 axial,0.0
2,H14-N1-C2-C3 57°; N1-C2-C3-C4 63°; C4-C5-O6-C7 65°; C5-O6-C7-F8 160°; C2 on C3 equatorial; O6 on C5 axial,3.7
3,H14-N1-C2-C3 54°; N1-C2-C3-C4 -68°; C4-C5-O6-C7 174°; C5-O6-C7-F8 80°; C2 on C3 equatorial; O6 on C5 axial,4.7
4,H14-N1-C2-C3 168°; N1-C2-C3-C4 178°; C4-C5-O6-C7 97°; C5-O6-C7-F8 -57°,12.3
5,H14-N1-C2-C3 -163°; N1-C2-C3-C4 -173°; C4-C5-O6-C7 101°; C5-O6-C7-F8 63°,14.0